**Exchange of bromine for chlorine with Cl by substituent (computed, gas phase, 298.15 K, ±0.5 kcal/mol)**

substituent: molecule | product | reaction enthalpy (kcal/mol)
trifluoromethoxy: C=CCCCC(Br)OC(F)(F)F | C=CCCCC(Cl)OC(F)(F)F + Br | 1.2
bromo: C=CCCCC(Br)Br | C=CCCCC(Cl)Br + Br | 1.6
methylsulfonyl: C=CCCCC(Br)S(C)(=O)=O | C=CCCCC(Cl)S(C)(=O)=O + Br | 1.7
methoxy: C=CCCCC(Br)OC | C=CCCCC(Cl)OC + Br | 1.7
aminomethyl: C=CCCCC(Br)CN | C=CCCCC(Cl)CN + Br | 2.1
H: C=CCCCCBr | C=CCCCCCl + Br | 2.3